# Tautomers (computed, isolated molecules, 298.15 K, ±0.5 kcal/mol)

| tautomer A | tautomer B | ΔH (A to B) (kcal/mol) | ΔG (A to B) (kcal/mol) | B at equilibrium (%) |
| --- | --- | --- | --- | --- |
| CC(=O)c1nc(N)cc(CN)n1 | C=C(O)c1nc(N)cc(CN)n1 | 3.6 | 4.5 | <1 |
| CC(=O)c1nc(N)cc(CN)n1 | CC(=O)c1nc(=N)cc(CN)[nH]1 | 10.2 | 10.3 | <1 |
| CC(=O)c1nc(N)cc(CN)n1 | CC(=O)c1nc(CN)cc(=N)[nH]1 | 7.8 | 7.9 | <1 |
| CC(=O)c1nc(N)cc(CN)n1 | C=C(O)c1nc(CN)cc(=N)[nH]1 | 16.6 | 17.6 | <1 |
| CN(C)CC(N)N=O | CN(C)CC(N)=NO | -26.2 | -26.0 | >99 |
| CN(C)CC(N)N=O | CN(C)CC(=N)NO | -15.4 | -15.1 | >99 |
| C#Cc1cccc(C(=O)CC)c1 | C#Cc1cccc(C(O)=CC)c1 | 11.1 | 10.6 | <1 |
| C=NOC(=O)CC1CC1 | C=NOC(O)=CC1CC1 | 20.5 | 20.3 | <1 |
| O=CN1CCC(C2CC2)CC1=O | O=CN1CCC(C2CC2)C=C1O | 16.0 | 16.6 | <1 |
| COC(=O)C1COC(F)C1 | COC(O)=C1COC(F)C1 | 27.6 | 27.1 | <1 |
| CC(=O)CN=CCO | CC(O)=CN=CCO | 1.8 | 2.4 | 2 |
| CC(=O)CN=CCO | C=C(O)CN=CCO | 10.9 | 11.4 | <1 |
| O=C=CC=C[SiH3] | OC#CC=C[SiH3] | 32.2 | 31.4 | <1 |
| CN(C)CC(=O)C=CCC(C)(C)C | CN(C)CC(O)=CC=CC(C)(C)C | 5.5 | 5.9 | <1 |
| CN(C)CC(=O)C=CCC(C)(C)C | CN(C)C=C(O)CC=CC(C)(C)C | 7.8 | 7.8 | <1 |
| CN(C)CC(=O)C=CCC(C)(C)C | CN(C)CC(=O)CC=CC(C)(C)C | 1.9 | 1.9 | 4 |
| CN(C)CC(=O)C=CCC(C)(C)C | CN(C)C=C(O)C=CCC(C)(C)C | 4.2 | 4.2 | <1 |
| C=COC(=O)CC(C)=O | C=COC(=O)C=C(C)O | -3.5 | -2.1 | 97 |
| C=COC(=O)CC(C)=O | C=COC(=O)CC(=C)O | 9.6 | 10.8 | <1 |
| C=COC(=O)CC(C)=O | C=COC(O)=CC(=C)O | 28.3 | 29.1 | <1 |
| C=CC(NC=CNC(C)=O)C(C)=O | C=C(O)C(CC)=NC=CNC(C)=O | -3.8 | -3.7 | >99 |
| C=CC(NC=CNC(C)=O)C(C)=O | C=C(O)NC=CNC(=CC)C(C)=O | 18.5 | 19.1 | <1 |
| C=CC(NC=CNC(C)=O)C(C)=O | CCC(N=CC=NC(C)=O)=C(C)O | 1.7 | 1.6 | 7 |
| C=CC(NC=CNC(C)=O)C(C)=O | C=C(O)N=CC=NC(CC)C(=C)O | 25.2 | 26.1 | <1 |